Heats of reaction (calculated, gas phase, 298.15 K, ±0.6 kcal/mol):

| reaction | reaction enthalpy (kcal/mol) | ΔG (kcal/mol) |
| --- | --- | --- |
| CN(C)C=CS(C)(=O)=O + Cl → CN(C)C(Cl)CS(C)(=O)=O | -11.9 | -0.4 |
| CN(C)C=CS(C)(=O)=O + [H][H] → CN(C)CCS(C)(=O)=O | -22.0 | -12.7 |
| CC#CC(=O)Cc1ccc(N)cc1 + O[N+](=O)[O-] → CC#CC(=O)Cc1ccc(N)c([N+](=O)[O-])c1 + O | -32.9 | -30.8 |
| CC#CC(=O)Cc1ccc(N)cc1 + ClCl → CC#CC(=O)Cc1ccc(N)c(Cl)c1 + Cl | -30.8 | -29.8 |
| CC(=O)CC1COC(=O)C1C(F)F + NO → CC(CC1COC(=O)C1C(F)F)=NO + O | -10.2 | -7.7 |
| CC(=O)CC1COC(=O)C1C(F)F + ClCl → CC(=O)CC1C(Cl)OC(=O)C1C(F)F + Cl | -30.1 | -29.2 |
| OB(O)C1CCNCO1 + ClCl → OB(O)C1(Cl)CCNCO1 + Cl | -33.7 | -33.0 |
| OB(O)C1CCNCO1 + ClCl → OB(O)C1CC(Cl)NCO1 + Cl | -31.1 | -30.5 |
| CSCC(C)C(C)=O + CN → CN=C(C)C(C)CSC + O | -1.0 | 0.5 |
| CSCC(C)C(C)=O + C#N → CSCC(C)C(C)(O)C#N | -11.4 | 0.9 |
| C#CCC(=O)NC[N+](=O)[O-] + C → C#C + CCC(=O)NC[N+](=O)[O-] | 6.2 | 5.9 |
| C#CCC(=O)NC[N+](=O)[O-] + 3 [H][H] → C#CCC(=O)NCN + 2 O | -107.0 | -103.5 |
| N#CCNc1cccc(Cc2ccccc2)c1 + O → NC(=O)CNc1cccc(Cc2ccccc2)c1 | -22.6 | -10.7 |
| N#CCNc1cccc(Cc2ccccc2)c1 + ClCl → N#CCNc1cc(Cc2ccccc2)ccc1Cl + Cl | -30.7 | -30.0 |
| COC(=S)CSC + OO → COC(=S)CS(C)=O + O | -50.9 | -49.1 |
| COC(=S)CSC + C → COC(C)=S + CSC | 2.7 | 0.5 |